Bonds broken and formed, calculated (isolated molecules, 298.15 K, bond dissociation enthalpies in kcal/mol, machine-learned potential, ±0.5 kcal/mol)

Fc1ccc(C=CS)cc1 + Cl → SC=CCl + Fc1ccccc1: ΔH 10.1 kcal/mol
  broken: C-C in Fc1ccc(C=CS)cc1 117.0, Cl-H in Cl 103.0
  formed: C-Cl in SC=CCl 96.2, C-H in Fc1ccccc1 113.7